Calculated positions (Å), relaxed molecules. Atoms in the order of the SMILES, hydrogens last

# OCCC1=C[C@@H]1C(F)(F)F

Bonds of each atom but hydrogen, with their lengths:
O1: C2 1.412, H11 0.961
C2: O1 1.412, C3 1.527, H12 1.088, H13 1.094
C3: C2 1.527, C4 1.474, H14 1.089, H15 1.093
C4: C3 1.474, C5 1.293, C6 1.503
C5: C4 1.293, C6 1.497, H16 1.072
C6: C4 1.503, C5 1.497, C7 1.498, H17 1.088
C7: C6 1.498, F8 1.338, F9 1.346, F10 1.342
F8: C7 1.338
F9: C7 1.346
F10: C7 1.342

Double bond: C4=C5

Positions:
O1 -2.235 0.290 -0.769
C2 -1.097 0.220 -1.602
C3 -0.237 -1.007 -1.306
C4 0.356 -0.938 0.042
C5 0.513 -1.350 1.258
C6 1.280 -0.116 0.897
C7 0.843 1.221 1.413
F8 1.376 1.501 2.608
F9 -0.493 1.300 1.554
F10 1.205 2.213 0.585
H11 -1.946 0.548 0.110
H12 -1.470 0.153 -2.622
H13 -0.491 1.127 -1.522
H14 -0.847 -1.905 -1.393
H15 0.566 -1.058 -2.046
H16 0.323 -2.053 2.045
H17 2.357 -0.145 0.747

# C=C[C@@H](S/C=C/C1CC1)c1ccc(C#N)cc1

Bonds of each atom but hydrogen, with their lengths:
C1: C2 1.332, H18 1.081, H19 1.080
C2: C1 1.332, C3 1.498, H20 1.084
C3: C2 1.498, S4 1.835, C10 1.507, H21 1.090
S4: C3 1.835, C5 1.757
C5: S4 1.757, C6 1.337, H22 1.085
C6: C5 1.337, C7 1.469, H23 1.086
C7: C6 1.469, C8 1.510, C9 1.510, H24 1.080
C8: C7 1.510, C9 1.495, H25 1.081, H26 1.079
C9: C7 1.510, C8 1.495, H27 1.080, H28 1.079
C10: C3 1.507, C11 1.393, C17 1.396
C11: C10 1.393, C12 1.389, H29 1.082
C12: C11 1.389, C13 1.394, H30 1.080
C13: C12 1.394, C14 1.434, C16 1.399
C14: C13 1.434, N15 1.158
N15: C14 1.158
C16: C13 1.399, C17 1.384, H31 1.080
C17: C10 1.396, C16 1.384, H32 1.082

Double bonds: C1=C2, C5=C6
Triple bond: C14#N15
Aromatic bonds: C10:C11, C10:C17, C11:C12, C12:C13, C13:C16, C16:C17

Positions:
C1 3.886 -2.118 0.332
C2 2.642 -2.169 -0.140
C3 1.648 -1.063 0.044
S4 1.384 -0.304 -1.606
C5 0.082 0.818 -1.240
C6 0.198 2.131 -1.466
C7 -0.893 3.097 -1.283
C8 -0.549 4.488 -0.806
C9 -0.984 4.277 -2.221
C10 0.351 -1.545 0.642
C11 -0.095 -1.013 1.850
C12 -1.289 -1.440 2.418
C13 -2.049 -2.414 1.773
C14 -3.284 -2.858 2.350
N15 -4.283 -3.214 2.816
C16 -1.611 -2.954 0.559
C17 -0.422 -2.515 0.002
H18 4.242 -1.259 0.883
H19 4.576 -2.934 0.177
H20 2.305 -3.036 -0.696
H21 2.076 -0.298 0.692
H22 -0.852 0.393 -0.888
H23 1.149 2.523 -1.815
H24 -1.829 2.685 -0.936
H25 0.495 4.699 -0.624
H26 -1.237 4.964 -0.124
H27 -0.236 4.346 -2.997
H28 -1.970 4.607 -2.508
H29 0.492 -0.253 2.348
H30 -1.635 -1.023 3.352
H31 -2.208 -3.705 0.064
H32 -0.100 -2.913 -0.951